# Molecules in contact, calculated (isolated molecules, best geometry found, against the relaxed molecules far apart, ±0.4 kJ/mol)

pair: interaction energy (kJ/mol)
- C=NCSC with bromomethane (CBr): -16.4